Conformers, calculated (isolated molecules, atoms numbered as in the SMILES, hydrogens last, ±0.1 kcal/mol):

**C=C[C@H]1CNCN[C@@H]1N(C)C**

| conformer | shape | energy above the lowest (kcal/mol) |
| --- | --- | --- |
| 1 | C1-C2-C3-C4 108°; N7-C8-N9-C10 156°; C2 on C3 equatorial; N9 on C8 equatorial | 0.00 |
| 2 | C1-C2-C3-C4 2°; N7-C8-N9-C10 66°; C2 on C3 equatorial; N9 on C8 equatorial | 0.75 |
| 3 | C1-C2-C3-C4 -19°; N7-C8-N9-C10 153°; C2 on C3 equatorial; N9 on C8 equatorial | 1.44 |
| 4 | C1-C2-C3-C4 -120°; N7-C8-N9-C10 61°; C2 on C3 equatorial; N9 on C8 equatorial | 1.82 |

**C=C[C@H]1CNCO1**

| conformer | shape | energy above the lowest (kcal/mol) |
| --- | --- | --- |
| 1 | C1-C2-C3-C4 -108° | 0.00 |
| 2 | C1-C2-C3-C4 118° | 0.63 |
| 3 | C1-C2-C3-C4 -117° | 0.82 |
| 4 | C1-C2-C3-C4 23° | 2.09 |
| 5 | C1-C2-C3-C4 120° | 4.01 |

**C=C[C@H]1CNCO[C@H]1[C@H](CCC1CCNCC1)NC(C)=O**

| conformer | shape | energy above the lowest (kcal/mol) |
| --- | --- | --- |
| 1 | C1-C2-C3-C4 125°; O7-C8-C9-C10 37°; C8-C9-C10-C11 163°; C9-C10-C11-C12 178°; C10-C11-C12-C13 -67°; C2 on C3 axial; C9 on C8 equatorial; C11 on C12 equatorial | 0.00 |
| 2 | C1-C2-C3-C4 -20°; O7-C8-C9-C10 176°; C8-C9-C10-C11 64°; C9-C10-C11-C12 178°; C10-C11-C12-C13 -63°; C2 on C3 axial; C9 on C8 equatorial; C11 on C12 equatorial | 2.66 |
| 3 | C1-C2-C3-C4 114°; O7-C8-C9-C10 -180°; C8-C9-C10-C11 165°; C9-C10-C11-C12 172°; C10-C11-C12-C13 58°; C2 on C3 axial; C9 on C8 equatorial; C11 on C12 equatorial | 3.25 |
| 4 | C1-C2-C3-C4 -20°; O7-C8-C9-C10 -44°; C8-C9-C10-C11 90°; C9-C10-C11-C12 -172°; C10-C11-C12-C13 -61°; C2 on C3 axial; C9 on C8 equatorial; C11 on C12 equatorial | 3.68 |
| 5 | C1-C2-C3-C4 -27°; O7-C8-C9-C10 -52°; C8-C9-C10-C11 -58°; C9-C10-C11-C12 -178°; C10-C11-C12-C13 -172°; C2 on C3 axial; C9 on C8 equatorial; C11 on C12 equatorial | 4.14 |

**C=C[C@H]1CNCSC1**

| conformer | shape | energy above the lowest (kcal/mol) |
| --- | --- | --- |
| 1 | C1-C2-C3-C4 118°; C2 on C3 equatorial | 0.00 |
| 2 | C1-C2-C3-C4 -119°; C2 on C3 equatorial | 0.46 |
| 3 | C1-C2-C3-C4 112°; C2 on C3 axial | 1.17 |
| 4 | C1-C2-C3-C4 21°; C2 on C3 axial | 1.69 |
| 5 | C1-C2-C3-C4 120°; C2 on C3 axial | 3.59 |

**C=C[C@H]1CNS[C@H]1B(O)OC**

| conformer | shape | energy above the lowest (kcal/mol) |
| --- | --- | --- |
| 1 | C1-C2-C3-C4 120°; S6-C7-B8-O9 -86°; C7-B8-O9-H20 -4°; C7-B8-O10-C11 -173° | 0.00 |
| 2 | C1-C2-C3-C4 4°; S6-C7-B8-O9 -91°; C7-B8-O9-H20 -3°; C7-B8-O10-C11 -175° | 2.28 |
| 3 | C1-C2-C3-C4 -10°; S6-C7-B8-O9 26°; C7-B8-O9-H20 -8°; C7-B8-O10-C11 -1° | 2.40 |

**C=C[C@H]1CNS[C@H]1C**

| conformer | shape | energy above the lowest (kcal/mol) |
| --- | --- | --- |
| 1 | C1-C2-C3-C4 121° | 0.00 |
| 2 | C1-C2-C3-C4 0° | 0.86 |
| 3 | C1-C2-C3-C4 119° | 0.89 |
| 4 | C1-C2-C3-C4 -80° | 1.99 |
| 5 | C1-C2-C3-C4 8° | 2.06 |